Distorted molecules, calculated forces (eV/Å, ±0.009) and positions (Å). Atoms in the order of the SMILES, hydrogens last

CC(=O)O/C(=C\OC(F)(F)F)C1CC1

Energy above the relaxed shape: 0.23 eV

atom	Fx (eV/Å)	Fy (eV/Å)	Fz (eV/Å)	x (Å)	y (Å)	z (Å)
C1	-0.03	1.08	1.04	-2.03	1.50	-2.16
C2	0.14	-0.29	-0.47	-1.42	0.86	-0.95
O3	-0.41	0.15	0.71	-1.85	0.84	0.15
O4	-0.01	0.14	-0.90	-0.26	0.24	-1.30
C5	0.47	1.36	0.50	0.43	-0.43	-0.32
C6	0.63	0.12	0.50	1.21	0.29	0.48
O7	0.89	-0.44	0.12	1.24	1.68	0.33
C8	-1.67	0.19	-0.57	1.96	2.34	1.29
F9	0.40	-0.29	-0.16	1.85	3.64	1.03
F10	-0.05	-0.10	1.08	1.41	2.12	2.46
F11	0.42	-0.10	-0.32	3.23	2.00	1.37
C12	-0.01	-2.25	0.35	0.28	-1.85	-0.29
C13	-0.11	0.92	0.34	-0.94	-2.44	0.39
C14	0.99	-0.59	-0.79	0.38	-2.60	1.04
H15	-0.25	-1.04	-0.90	-2.34	0.76	-2.84
H16	0.08	0.10	-0.12	-1.30	2.14	-2.64
H17	0.08	0.10	-0.02	-2.90	2.06	-1.84
H18	-0.54	0.49	-0.60	1.87	-0.17	1.24
H19	-0.30	0.41	0.54	0.64	-2.40	-1.18
H20	-0.39	-0.54	-0.28	-1.37	-3.29	-0.06
H21	0.22	-0.26	-0.31	-1.63	-1.74	0.86
H22	-0.12	0.08	0.18	0.62	-2.03	1.91
H23	-0.42	0.74	0.09	0.87	-3.59	0.99

CCC(=O)C(=O)CP(C)C

Energy above the relaxed shape: 7.09 eV

atom	Fx (eV/Å)	Fy (eV/Å)	Fz (eV/Å)	x (Å)	y (Å)	z (Å)
C1	-3.58	1.46	13.88	-2.52	1.72	-1.48
C2	-6.40	-3.31	-1.38	-1.57	1.51	-0.15
C3	-1.32	-1.49	16.32	-0.32	1.15	-0.71
O4	4.79	0.07	-14.23	-0.02	1.16	-1.74
C5	-3.39	3.14	0.19	0.70	0.67	0.63
O6	2.91	-1.42	-4.26	0.19	0.87	1.80
C7	1.46	-0.15	5.20	2.00	0.30	0.04
P8	1.53	-0.31	-3.89	2.03	-1.53	0.17
C9	1.66	0.52	-6.40	0.46	-1.93	-0.58
C10	3.62	-3.24	6.54	1.52	-1.89	1.73
H11	-0.60	-10.05	-6.85	-2.63	0.96	-1.91
H12	0.63	-0.51	-0.07	-3.54	2.00	-1.09
H13	4.12	10.05	-5.43	-2.24	2.53	-1.74
H14	1.85	1.82	-1.25	-2.12	0.59	0.43
H15	0.34	1.54	0.88	-1.65	2.25	0.58
H16	-0.62	-0.30	-1.00	2.78	0.58	0.82
H17	-0.40	0.37	-1.25	2.32	0.69	-0.88
H18	-0.22	-1.33	0.68	0.38	-2.94	-0.88
H19	0.69	-0.46	3.00	0.32	-1.51	-1.76
H20	-3.11	0.90	1.93	-0.32	-1.54	-0.09
H21	0.35	2.38	-0.63	1.46	-3.08	1.87
H22	-1.06	1.04	0.28	0.66	-1.55	2.22
H23	-3.23	-0.71	-2.27	2.58	-1.62	2.55

C#Cc1cc(CF)[nH]n1

Energy above the relaxed shape: 9.56 eV

atom	Fx (eV/Å)	Fy (eV/Å)	Fz (eV/Å)	x (Å)	y (Å)	z (Å)
C1	-8.94	7.21	3.31	-2.69	2.64	0.10
C2	4.43	-4.25	-0.21	-1.75	2.05	-0.19
C3	2.93	0.90	-5.98	-0.92	0.95	-0.22
C4	-4.99	3.67	7.76	-0.28	0.10	0.65
C5	6.71	-10.32	22.95	0.54	-0.57	-0.06
C6	-4.17	-2.65	5.18	1.70	-1.75	0.29
F7	0.12	1.14	1.00	2.26	-2.30	-0.83
N8	0.75	6.93	-36.49	0.61	-0.48	-1.11
N9	-0.25	-3.39	6.71	-0.35	0.87	-1.70
H10	2.60	-2.29	-1.54	-3.54	3.38	0.51
H11	-0.15	0.50	-2.93	-0.35	-0.01	1.83
H12	0.31	-0.05	-2.31	2.29	-1.48	1.23
H13	1.81	2.74	-2.11	0.99	-2.74	0.90
H14	-1.16	-0.13	4.67	1.09	-0.66	-2.14

C#CCC[C@H](C=C)OC(C)=O

Energy above the relaxed shape: 0.41 eV

atom	Fx (eV/Å)	Fy (eV/Å)	Fz (eV/Å)	x (Å)	y (Å)	z (Å)
C1	-3.51	-1.17	-3.01	2.60	1.68	3.00
C2	3.65	1.54	3.09	1.68	1.38	2.21
C3	-0.08	-1.45	-0.16	0.65	1.13	1.23
C4	0.17	-1.23	1.24	1.26	0.48	-0.04
C5	0.48	-0.26	-1.55	0.20	0.13	-1.04
C6	-1.19	0.36	0.12	-0.51	1.33	-1.57
C7	1.74	-2.42	1.00	-1.85	1.56	-1.53
O8	-0.44	-1.13	0.30	-0.75	-0.77	-0.51
C9	2.76	1.22	-1.40	-0.44	-2.11	-0.55
C10	-1.20	-2.17	-0.11	-1.50	-2.91	0.04
O11	-1.78	0.31	0.77	0.62	-2.50	-1.01
H12	0.41	0.09	0.39	3.38	1.91	3.67
H13	-0.32	0.66	-0.04	0.14	2.02	0.94
H14	0.27	0.31	-0.46	-0.09	0.45	1.69
H15	-0.57	1.02	-0.15	1.81	-0.47	0.23
H16	0.26	0.38	-0.19	1.99	1.13	-0.48
H17	-0.52	0.18	0.56	0.74	-0.35	-1.90
H18	-0.02	0.02	-0.01	0.14	2.08	-2.01
H19	0.30	0.45	-0.25	-2.51	0.81	-1.08
H20	-0.82	1.69	-0.78	-2.25	2.43	-1.90
H21	0.51	0.16	0.10	-2.46	-2.82	-0.51
H22	-0.02	1.10	-0.15	-1.24	-4.00	0.06
H23	-0.09	0.33	0.67	-1.70	-2.60	1.04

C#CC[C@H]1O[C@@H]1C=O

Energy above the relaxed shape: 1.07 eV

atom	Fx (eV/Å)	Fy (eV/Å)	Fz (eV/Å)	x (Å)	y (Å)	z (Å)
C1	0.96	13.40	-9.62	0.93	-2.87	0.79
C2	-0.52	-7.29	5.24	1.02	-1.79	0.01
C3	-0.03	0.01	0.03	1.08	-0.59	-0.82
C4	0.00	0.03	0.07	0.46	0.59	-0.11
O5	0.00	0.00	-0.03	0.11	1.69	-0.92
C6	0.01	-0.01	-0.01	-0.95	0.93	-0.33
C7	-0.02	0.00	0.01	-1.68	1.65	0.75
O8	0.01	0.00	-0.01	-2.83	1.42	1.03
H9	-0.43	-6.10	4.34	0.88	-3.63	1.34
H10	-0.01	-0.02	-0.02	0.56	-0.75	-1.76
H11	0.03	-0.01	0.00	2.12	-0.36	-1.05
H12	-0.01	-0.02	-0.01	0.91	0.86	0.84
H13	-0.01	0.00	0.00	-1.54	0.33	-1.00
H14	0.00	0.00	0.00	-1.09	2.41	1.28

NC/C=C\C(=O)OCS

Energy above the relaxed shape: 0.80 eV

atom	Fx (eV/Å)	Fy (eV/Å)	Fz (eV/Å)	x (Å)	y (Å)	z (Å)
N1	-0.70	1.35	0.43	0.79	-1.43	2.28
C2	2.41	-3.65	1.15	-0.53	-0.64	2.13
C3	-3.13	-0.81	-0.92	-1.23	-1.16	0.98
C4	0.74	0.81	-0.23	-1.10	-0.83	-0.31
C5	3.21	1.29	0.41	-0.06	0.12	-0.74
O6	-4.21	-1.52	-2.27	0.99	0.51	-0.10
O7	0.73	-0.09	1.83	-0.30	0.53	-2.05
C8	-0.67	1.15	-1.25	0.70	1.42	-2.53
S9	-0.36	-1.25	-1.45	0.53	3.19	-1.91
H10	-0.34	-0.39	-0.07	0.65	-2.42	2.28
H11	-0.10	0.14	-0.27	1.43	-1.19	1.53
H12	0.52	2.38	-0.47	-0.25	0.35	2.11
H13	-0.66	-0.04	0.30	-1.02	-0.83	3.06
H14	1.37	0.62	0.33	-2.14	-1.82	1.12
H15	0.35	0.02	0.14	-1.79	-1.19	-1.07
H16	0.28	-0.09	0.32	1.68	1.06	-2.32
H17	0.02	0.19	0.87	0.55	1.44	-3.64
H18	0.52	-0.11	1.17	1.09	2.87	-0.79